Geometry and vibrations, calculated (gas phase, Å, at the energy minimum):

**Nc1ccc([C@H]2CC[C@H]2c2ccc(Cl)cc2)cc1, C16H16ClN**

Vibrational wavenumbers, cm⁻¹: 20, 41, 48, 78, 88, 143, 184, 208, 235, 274, 293, 319, 332, 374, 384, 414, 417, 431, 459, 509, 523, 583, 612, 640, 642, 651, 678, 730, 740, 753, 788, 828, 830, 836, 838, 846, 900, 911, 944, 952, 961, 969, 979, 986, 1022, 1033, 1036, 1052, 1080, 1100, 1121, 1130, 1146, 1177, 1200, 1202, 1224, 1230, 1242, 1253, 1269, 1274, 1306, 1313, 1322, 1330, 1355, 1369, 1392, 1436, 1472, 1491, 1511, 1532, 1561, 1618, 1631, 1645, 1656, 1674, 3050, 3066, 3069, 3076, 3118, 3131, 3161, 3168, 3176, 3179, 3190, 3192, 3210, 3211, 3565, 3667
Zero-point energy: 736 kJ/mol
Entropy at 298.15 K (vibrations below 60 cm^-1 counted as 60): 522.8 J/(mol K)
Rotational constants (GHz): 0.444, 0.319, 0.210

34
Nc1ccc([C@H]2CC[C@H]2c2ccc(Cl)cc2)cc1
C 1.780 2.550 -1.002
C 0.648 0.866 0.966
H -3.290 -1.550 -2.058
H -2.348 -1.996 2.330
H 1.390 -1.868 -0.526
H -1.468 0.587 3.448
H 0.875 -1.922 -2.943
C 2.580 1.971 -0.016
H -0.227 2.733 -1.741
C 0.097 -0.093 1.971
H -2.022 0.430 1.772
C 0.361 -1.807 -0.856
C 0.083 -1.832 -2.214
C -0.654 -1.685 0.098
C -0.142 1.458 -0.021
H 0.528 -2.294 1.750
C -1.407 -1.509 2.576
N 2.327 3.427 -1.943
H -1.064 -1.884 3.540
C -1.238 -1.734 -2.633
H -1.205 1.264 -0.052
H 3.302 3.267 -2.135
C -1.969 -1.594 -0.355
C 2.015 1.145 0.947
C 0.410 2.287 -0.988
C -2.268 -1.619 -1.715
H 0.790 -0.164 2.811
C -1.340 0.031 2.522
H -2.783 -1.499 0.350
H 3.643 2.175 -0.000
H 2.655 0.705 1.702
Cl -1.598 -1.761 -4.329
H 1.798 3.492 -2.796
C -0.262 -1.573 1.542

**NC(=O)CC(=O)/N=C\Oc1ccccc1, C10H10N2O3**

Vibrational wavenumbers, cm⁻¹: 30, 50, 58, 72, 92, 112, 161, 229, 274, 301, 374, 404, 419, 462, 472, 496, 505, 534, 594, 604, 623, 689, 702, 715, 747, 786, 832, 844, 891, 908, 932, 962, 986, 988, 1007, 1020, 1042, 1094, 1104, 1142, 1167, 1174, 1189, 1204, 1261, 1322, 1346, 1353, 1386, 1436, 1451, 1491, 1527, 1620, 1640, 1647, 1737, 1753, 1765, 3052, 3148, 3190, 3193, 3197, 3204, 3216, 3220, 3538, 3699
Zero-point energy: 505 kJ/mol
Entropy at 298.15 K (vibrations below 60 cm^-1 counted as 60): 485.5 J/(mol K)
Rotational constants (GHz): 0.787, 0.659, 0.472

25
NC(=O)CC(=O)/N=C\Oc1ccccc1
H -2.310 -0.998 -0.354
H 2.166 -0.299 0.454
C -0.703 2.078 1.488
C -0.055 -1.893 -1.172
H 0.882 -0.734 2.531
O 1.747 1.709 -1.195
C -0.753 -2.207 0.143
H -0.442 -2.585 -1.926
H -1.503 2.746 1.774
C 1.356 0.354 0.751
H 1.001 -2.109 -1.047
C 0.643 0.125 1.924
H 2.345 1.179 -3.016
C -0.384 0.987 2.292
N -2.014 -1.737 0.265
O -1.318 0.090 -1.703
O -0.201 -2.893 0.984
C -0.005 2.310 0.310
H -0.936 0.808 3.203
C 1.614 0.903 -2.267
H -0.245 3.139 -0.339
H -2.458 -1.856 1.158
C -0.259 -0.502 -1.736
N 0.821 -0.050 -2.482
C 1.012 1.438 -0.040

**C#C/N=C\C=C\S(C)(=O)=O, C6H7NO2S**

Vibrational wavenumbers, cm⁻¹: 32, 73, 95, 159, 166, 208, 261, 288, 306, 333, 369, 467, 503, 533, 549, 577, 645, 695, 763, 805, 845, 954, 955, 975, 984, 1010, 1144, 1177, 1229, 1302, 1354, 1386, 1404, 1460, 1462, 1611, 1660, 2143, 3060, 3151, 3164, 3178, 3183, 3186, 3467
Zero-point energy: 319 kJ/mol
Entropy at 298.15 K (vibrations below 60 cm^-1 counted as 60): 429.9 J/(mol K)
Rotational constants (GHz): 2.694, 0.524, 0.486

17
C#C/N=C\C=C\S(C)(=O)=O
C -0.806 3.274 -0.486
C 0.357 -0.471 0.863
C 0.020 0.720 0.357
H -0.991 -2.594 -0.700
O 2.249 -2.190 0.566
N -0.923 2.929 0.806
H 0.350 -3.772 -0.798
C -0.097 -2.971 -0.213
C -0.547 1.763 1.199
S 1.115 -1.691 -0.152
C -0.747 3.689 -1.620
H -0.669 1.549 2.256
O 1.260 -1.150 -1.469
H -0.688 4.041 -2.619
H 0.247 -0.733 1.908
H -0.304 -3.316 0.797
H 0.174 0.924 -0.696

**CC#C[C@H]1CC[C@H]1CO, C8H12O**

Vibrational wavenumbers, cm⁻¹: 15, 74, 83, 152, 183, 225, 275, 296, 346, 420, 459, 495, 534, 642, 739, 828, 880, 895, 955, 976, 984, 1039, 1056, 1059, 1090, 1093, 1154, 1189, 1200, 1229, 1254, 1258, 1274, 1291, 1345, 1362, 1406, 1421, 1439, 1487, 1492, 1493, 1504, 1511, 2302, 2999, 3049, 3065, 3069, 3080, 3084, 3096, 3119, 3122, 3125, 3142, 3786
Zero-point energy: 479 kJ/mol
Entropy at 298.15 K (vibrations below 60 cm^-1 counted as 60): 411.1 J/(mol K)
Rotational constants (GHz): 2.428, 1.121, 0.836

21
CC#C[C@H]1CC[C@H]1CO
H 1.041 -1.153 0.955
H 2.570 2.935 -1.129
C -1.078 -0.975 0.623
C 1.748 3.092 -0.433
C -0.907 -0.059 -0.631
C 0.127 -0.993 1.540
C -0.475 -1.314 -1.433
O 0.232 0.180 2.324
H -1.972 -0.785 1.213
H 1.261 4.031 -0.686
H 0.368 0.910 1.712
C -1.110 -2.191 -0.333
C 0.009 1.070 -0.567
H -0.862 -1.403 -2.445
C 0.800 1.983 -0.499
H -2.126 -2.488 -0.581
H 0.035 -1.824 2.240
H 2.166 3.185 0.568
H 0.609 -1.407 -1.456
H -0.551 -3.070 -0.015
H -1.886 0.280 -0.968

**FCO/C=C/c1ccc(F)cc1, C9H8F2O**

Vibrational wavenumbers, cm⁻¹: 40, 63, 88, 145, 184, 212, 284, 361, 390, 423, 442, 455, 530, 547, 632, 648, 725, 811, 826, 830, 862, 887, 953, 962, 976, 1021, 1034, 1044, 1113, 1175, 1179, 1206, 1260, 1269, 1305, 1315, 1325, 1348, 1367, 1442, 1457, 1528, 1553, 1635, 1658, 1700, 3062, 3162, 3185, 3190, 3192, 3214, 3216, 3218
Zero-point energy: 399 kJ/mol
Entropy at 298.15 K (vibrations below 60 cm^-1 counted as 60): 427.8 J/(mol K)
Rotational constants (GHz): 3.269, 0.352, 0.322

20
FCO/C=C/c1ccc(F)cc1
C 0.272 -1.504 1.222
C -0.347 -0.397 0.805
C -0.723 -1.551 3.341
F -2.056 -1.542 2.993
H -0.624 -2.126 4.255
C 1.301 0.256 -0.977
H 1.043 -1.997 0.647
H -1.973 1.064 -0.722
C 1.600 0.892 -2.175
C 0.010 0.293 -0.442
H -1.442 2.222 -2.857
C -0.688 1.665 -2.322
H 2.089 -0.254 -0.441
O 0.035 -2.189 2.382
H -1.188 -0.002 1.360
H -0.412 -0.512 3.458
C 0.596 1.583 -2.827
F 0.882 2.210 -3.981
H 2.596 0.874 -2.592
C -0.971 1.017 -1.126

**FCO/C=C\c1ccc(F)cc1, C9H8F2O**

Vibrational wavenumbers, cm⁻¹: 22, 38, 96, 115, 146, 253, 296, 322, 418, 422, 453, 474, 550, 577, 641, 718, 723, 760, 796, 829, 851, 858, 930, 960, 982, 1009, 1035, 1058, 1118, 1174, 1182, 1202, 1226, 1266, 1277, 1319, 1329, 1345, 1432, 1446, 1465, 1539, 1553, 1634, 1657, 1720, 3060, 3161, 3172, 3184, 3193, 3212, 3217, 3243
Zero-point energy: 399 kJ/mol
Entropy at 298.15 K (vibrations below 60 cm^-1 counted as 60): 429.5 J/(mol K)
Rotational constants (GHz): 2.674, 0.374, 0.337

20
FCO/C=C\c1ccc(F)cc1
C -0.857 0.737 0.868
H -1.555 1.549 1.024
O 0.218 -1.084 1.970
C 1.086 -0.416 -2.177
F -0.912 -2.541 3.279
F 1.191 0.539 -4.320
C -0.651 1.607 -1.413
H 0.880 -1.149 -0.182
C 0.228 -1.783 3.160
C -0.646 -0.020 1.948
C -0.290 0.633 -0.475
H -1.158 0.177 2.881
H 0.258 -1.111 4.018
C -0.160 1.587 -2.711
C 0.588 -0.382 -0.881
H 1.761 -1.195 -2.499
C 0.705 0.570 -3.068
H -0.438 2.338 -3.435
H 1.081 -2.453 3.132
H -1.330 2.396 -1.118